Computed heats of reaction (isolated molecules, 298.15 K, ±2 kJ/mol):

reaction	heat of reaction (kJ/mol)	ΔG (kJ/mol)
CC(=O)NC(O)Cl + water (O) → CC(=O)NC(O)O + hydrogen chloride (Cl)	-8.7	-7.4
CC(=O)NC(O)Cl + water (O) → acetic acid (CC(=O)O) + NC(O)Cl	8.4	1.2
CC(=O)NC(O)Cl → CC(=O)NC(=O)Cl + hydrogen ([H][H])	32.1	-3.4
CC(=O)NC(O)Cl + chlorine (ClCl) → CC(=O)NC(O)(Cl)Cl + hydrogen chloride (Cl)	-109.6	-106.6
CC(C)(C)C(O)Cl + methane (C) → ethane (CC) + CC(C)C(O)Cl	20.1	14.4
CC(C)(C)C(O)Cl + water (O) → CC(C)(C)C(O)O + hydrogen chloride (Cl)	1.3	3.7
CC(C)(C)C(O)Cl → CC(C)(C)C(=O)Cl + hydrogen ([H][H])	46.5	8.7
CC(C)(C)C(O)Cl + chlorine (ClCl) → CC(C)(C)C(O)(Cl)Cl + hydrogen chloride (Cl)	-121.1	-117.3
COC(=O)C(O)Cl + chlorine (ClCl) → COC(=O)C(O)(Cl)Cl + hydrogen chloride (Cl)	-102.6	-99.9
COC(=O)C(O)Cl + water (O) → methanol (CO) + O=C(O)C(O)Cl	24.5	19.9
COC(=O)C(O)Cl + methane (C) → CC(O)Cl + methyl formate (COC=O)	18.4	10.0
COC(=O)C(O)Cl + water (O) → COC(=O)C(O)O + hydrogen chloride (Cl)	1.7	3.0
COCC(O)Cl + methane (C) → CC(O)Cl + dimethyl ether (COC)	18.4	12.1
COCC(O)Cl + chlorine (ClCl) → OC(Cl)COCCl + hydrogen chloride (Cl)	-131.6	-128.1
COCC(O)Cl → COCC(=O)Cl + hydrogen ([H][H])	53.7	17.0
COCC(O)Cl → COC=CO + hydrogen chloride (Cl)	58.0	12.5
CP(C)C(O)Cl + chlorine (ClCl) → CP(CCl)C(O)Cl + hydrogen chloride (Cl)	-110.8	-106.0
CP(C)C(O)Cl + chlorine (ClCl) → CP(C)C(O)(Cl)Cl + hydrogen chloride (Cl)	-121.6	-117.8
CP(C)C(O)Cl + water (O) → CP(C)C(O)O + hydrogen chloride (Cl)	5.6	7.6
CP(C)C(O)Cl → CP(C)C(=O)Cl + hydrogen ([H][H])	53.7	16.5
CS(=O)(=O)C(O)Cl + chlorine (ClCl) → O=S(=O)(CCl)C(O)Cl + hydrogen chloride (Cl)	-91.4	-88.9
CS(=O)(=O)C(O)Cl → CS(=O)(=O)C(=O)Cl + hydrogen ([H][H])	78.9	40.5
CS(=O)(=O)C(O)Cl + water (O) → CS(=O)(=O)C(O)O + hydrogen chloride (Cl)	-8.4	-7.0
CS(=O)(=O)C(O)Cl + chlorine (ClCl) → CS(=O)(=O)C(O)(Cl)Cl + hydrogen chloride (Cl)	-104.7	-101.4